Bonds broken and formed, computed (gas phase, 298.15 K, bond dissociation enthalpies in kJ/mol, from a machine-learned potential, ±2 kJ/mol)

NC(CO)C(=O)NCC1CC1 + C → CNC(=O)C(N)CO + CC1CC1
Broken: N-C in NC(CO)C(=O)NCC1CC1 404.8, C-H in C 438.0
Formed: N-C in CNC(=O)C(N)CO 410.0, C-H in CC1CC1 412.2
ΔH = 842.8 - 822.2 = 20.6 kJ/mol